# Vibrations, calculated (isolated molecules, harmonic)

## O=S(=O)(CC(F)(F)F)NCF, C3H5F4NO2S

Vibrational wavenumbers, cm⁻¹: 41, 57, 89, 133, 148, 246, 266, 283, 313, 367, 414, 488, 521, 540, 556, 574, 624, 683, 776, 841, 876, 908, 1004, 1105, 1114, 1168, 1182, 1213, 1280, 1302, 1315, 1362, 1421, 1427, 1448, 1484, 1518, 3097, 3111, 3167, 3184, 3597
Zero-point energy: 64.7 kcal/mol
Entropy at 298.15 K (vibrations below 60 cm^-1 counted as 60): 433.3 J/(mol K)
Rotational constants (GHz): 1.358, 0.794, 0.619

## CO[C@H]1CCC[C@H]2CC[C@](N(C)C)(S(N)(=O)=O)[C@@H](CCO)C[C@H]21, C16H32N2O4S

Vibrational wavenumbers, cm⁻¹: 37, 51, 53, 63, 87, 95, 111, 122, 140, 145, 160, 170, 184, 196, 211, 218, 225, 228, 237, 259, 264, 271, 285, 293, 306, 317, 340, 342, 368, 387, 397, 408, 418, 430, 452, 471, 482, 509, 540, 549, 556, 581, 609, 644, 662, 675, 782, 796, 798, 829, 865, 878, 900, 912, 931, 941, 967, 971, 985, 1002, 1015, 1037, 1052, 1058, 1077, 1079, 1084, 1088, 1097, 1112, 1117, 1124, 1129, 1139, 1150, 1158, 1169, 1173, 1182, 1186, 1195, 1203, 1218, 1240, 1245, 1260, 1275, 1293, 1298, 1307, 1313, 1324, 1329, 1338, 1345, 1347, 1364, 1369, 1375, 1378, 1383, 1387, 1390, 1395, 1405, 1414, 1423, 1431, 1433, 1449, 1478, 1478, 1484, 1487, 1492, 1496, 1500, 1501, 1505, 1508, 1508, 1516, 1519, 1527, 1531, 1540, 1586, 2948, 2992, 2994, 3003, 3012, 3016, 3022, 3023, 3028, 3036, 3037, 3042, 3044, 3050, 3053, 3059, 3065, 3081, 3084, 3086, 3088, 3091, 3094, 3098, 3126, 3127, 3133, 3154, 3157, 3513, 3627, 3843
Zero-point energy: 307.1 kcal/mol
Entropy at 298.15 K (vibrations below 60 cm^-1 counted as 60): 684.5 J/(mol K)
Rotational constants (GHz): 0.332, 0.193, 0.150

## CC(=O)NCCC(=O)O, C5H9NO3

Vibrational wavenumbers, cm⁻¹: 35, 49, 59, 77, 134, 208, 314, 341, 443, 488, 507, 540, 610, 632, 648, 680, 808, 872, 938, 996, 1022, 1059, 1090, 1143, 1180, 1231, 1278, 1305, 1342, 1405, 1415, 1428, 1464, 1477, 1481, 1495, 1554, 1742, 1805, 3058, 3063, 3085, 3110, 3140, 3145, 3153, 3654, 3769
Zero-point energy: 92.2 kcal/mol
Entropy at 298.15 K (vibrations below 60 cm^-1 counted as 60): 419.0 J/(mol K)
Rotational constants (GHz): 3.112, 0.865, 0.812

## CC(C)c1ccc(C(C)(C)C)o1, C11H18O

Vibrational wavenumbers, cm⁻¹: 36, 52, 107, 122, 166, 223, 227, 236, 267, 272, 285, 287, 329, 337, 351, 402, 430, 452, 527, 587, 631, 682, 718, 800, 840, 846, 894, 935, 948, 958, 966, 969, 974, 982, 1033, 1053, 1054, 1103, 1141, 1167, 1180, 1231, 1237, 1247, 1266, 1324, 1344, 1357, 1392, 1397, 1400, 1411, 1421, 1427, 1484, 1494, 1496, 1497, 1498, 1508, 1508, 1509, 1519, 1526, 1611, 1651, 3019, 3030, 3031, 3035, 3035, 3038, 3106, 3108, 3109, 3113, 3114, 3114, 3120, 3121, 3123, 3128, 3257, 3269
Zero-point energy: 167.5 kcal/mol
Entropy at 298.15 K (vibrations below 60 cm^-1 counted as 60): 470.5 J/(mol K)
Rotational constants (GHz): 1.953, 0.529, 0.472

## CS(=O)(=O)c1cccc(S(=O)(=O)NCN)c1, C8H12N2O4S2

Vibrational wavenumbers, cm⁻¹: 18, 26, 34, 62, 100, 101, 142, 187, 201, 224, 250, 272, 284, 315, 330, 346, 366, 391, 431, 444, 472, 488, 532, 546, 581, 604, 624, 682, 700, 769, 801, 812, 828, 890, 936, 962, 965, 976, 978, 1012, 1015, 1040, 1105, 1109, 1143, 1154, 1184, 1190, 1214, 1224, 1303, 1335, 1354, 1383, 1387, 1406, 1413, 1444, 1459, 1462, 1463, 1501, 1516, 1624, 1632, 1674, 3053, 3060, 3132, 3166, 3176, 3199, 3204, 3211, 3218, 3523, 3558, 3613
Zero-point energy: 133.7 kcal/mol
Entropy at 298.15 K (vibrations below 60 cm^-1 counted as 60): 539.5 J/(mol K)
Rotational constants (GHz): 0.799, 0.230, 0.227